# Calculated enthalpies of homolysis (gas phase, 298.15 K, machine-learned potential, ±2 kJ/mol)

## CC(C)(C)CC=NCCN

| bond | radicals formed | enthalpy of homolysis (kJ/mol) |
| --- | --- | --- |
| C-H | [CH2]C(C)(C)CC=NCCN + hydrogen atom, [H] | 427 |
| N-H | CC(C)(C)CC=NCC[NH] + hydrogen atom, [H] | 420 |
| C-H | CC(C)(C)C[C]=NCCN + hydrogen atom, [H] | 403 |
| C-H | CC(C)(C)CC=NC[CH]N + hydrogen atom, [H] | 384 |
| C-C | [CH2]C(C)(C)C + [CH]=NCCN | 379 |
| C-H | CC(C)(C)[CH]C=NCCN + hydrogen atom, [H] | 372 |
| C-H | CC(C)(C)CC=N[CH]CN + hydrogen atom, [H] | 365 |
| C-N | [CH2]CN=CCC(C)(C)C + amino radical, [NH2] | 364 |
| C-C | methyl radical, [CH3] + C[C](C)CC=NCCN | 362 |
| C-N | CC(C)(C)CC=[N] + [CH2]CN | 318 |
| C-C | tert-butyl radical, C[C](C)C + [CH2]C=NCCN | 315 |
| C-C | [CH2]N=CCC(C)(C)C + [CH2]N | 300 |

## C=CCC(=O)c1cccc(C#N)c1

| bond | radicals formed | enthalpy of homolysis (kJ/mol) |
| --- | --- | --- |
| C-C | C=CCC(=O)c1c[c]ccc1 + [C]#N | 555 |
| C-H | C=CCC(=O)c1cc[c]c(C#N)c1 + hydrogen atom, [H] | 480 |
| C-H | C=CCC(=O)c1c[c]cc(C#N)c1 + hydrogen atom, [H] | 474 |
| C-H | C=CCC(=O)c1[c]c(C#N)ccc1 + hydrogen atom, [H] | 473 |
| C-H | C=CCC(=O)c1[c]ccc(C#N)c1 + hydrogen atom, [H] | 470 |
| C-H | [CH]=CCC(=O)c1cccc(C#N)c1 + hydrogen atom, [H] | 465 |
| C-H | C=[C]CC(=O)c1cccc(C#N)c1 + hydrogen atom, [H] | 452 |
| C-C | C=CC[C]=O + N#Cc1c[c]ccc1 | 408 |
| C-C | vinyl radical, [CH]=C + [CH2]C(=O)c1cccc(C#N)c1 | 394 |
| C-H | C=C[CH]C(=O)c1cccc(C#N)c1 + hydrogen atom, [H] | 344 |
| C-C | allyl radical, [CH2]C=C + N#Cc1cccc([C]=O)c1 | 292 |

## CN(C)COC(=O)NCS(C)(=O)=O

| bond | radicals formed | enthalpy of homolysis (kJ/mol) |
| --- | --- | --- |
| N-H | CN(C)COC(=O)[N]CS(C)(=O)=O + hydrogen atom, [H] | 465 |
| C-H | [CH2]S(=O)(=O)CNC(=O)OCN(C)C + hydrogen atom, [H] | 436 |
| C-O | CN(C)C[O] + CS(=O)(=O)CN[C]=O | 425 |
| C-N | CN(C)CO[C]=O + CS(=O)(=O)C[NH] | 425 |
| C-N | CN(C)COC([NH])=O + [CH2]S(C)(=O)=O | 417 |
| C-H | CN(C)[CH]OC(=O)NCS(C)(=O)=O + hydrogen atom, [H] | 407 |
| C-H | [CH2]N(C)COC(=O)NCS(C)(=O)=O + hydrogen atom, [H] | 393 |
| C-H | CN(C)COC(=O)N[CH]S(C)(=O)=O + hydrogen atom, [H] | 392 |
| C-O | [CH2]N(C)C + CS(=O)(=O)CNC([O])=O | 370 |
| C-N | C[N]C + [CH2]OC(=O)NCS(C)(=O)=O | 355 |
| C-N | methyl radical, [CH3] + C[N]COC(=O)NCS(C)(=O)=O | 340 |
| C-S | CN(C)COC(=O)NC[S](=O)=O + methyl radical, [CH3] | 299 |
| C-S | [CH2]NC(=O)OCN(C)C + C[S](=O)=O | 282 |